# Bonds broken and formed, computed (gas phase, 298.15 K, bond dissociation enthalpies in kcal/mol, machine-learned potential, ±0.4 kcal/mol)

OCC(O)CCl + [H][H] (hydrogen) → Cl (hydrogen chloride) + CC(O)CO; broken Cl-C in OCC(O)CCl 85.9, H-H in [H][H] (hydrogen) 104.1; formed Cl-H in Cl (hydrogen chloride) 103.0, C-H in CC(O)CO 102.1; ΔH 190.0 - 205.1 = -15.1 kcal/mol

OCC(O)CF + BrBr (bromine) → OCBr + OC(Br)CF; broken C-C in OCC(O)CF 85.1, Br-Br in BrBr (bromine) 46.0; formed C-Br in OCBr 68.7, C-Br in OC(Br)CF 67.2; ΔH 131.1 - 135.9 = -4.8 kcal/mol

OCC(O)C[SiH3] + F (hydrogen fluoride) → FC[SiH3] + OCCO (ethylene glycol); broken C-C in OCC(O)C[SiH3] 83.8, F-H in F (hydrogen fluoride) 136.3; formed C-F in FC[SiH3] 103.8, C-H in OCCO (ethylene glycol) 94.3; ΔH 220.1 - 198.1 = 22.0 kcal/mol

OCCC(F)F + S (hydrogen sulfide) → FC(F)S + CCO (ethanol); broken C-C in OCCC(F)F 96.6, S-H in S (hydrogen sulfide) 90.9; formed C-S in FC(F)S 75.6, C-H in CCO (ethanol) 101.9; ΔH 187.5 - 177.5 = 10.0 kcal/mol

OCCC(O)O + CCl (chloromethane) → C (methane) + OCCC(O)(O)Cl; broken H-C in OCCC(O)O 94.5, C-Cl in CCl (chloromethane) 83.6; formed H-C in C (methane) 104.7, C-Cl in OCCC(O)(O)Cl 84.7; ΔH 178.1 - 189.4 = -11.3 kcal/mol